Deprotonation enthalpies, calculated (gas phase, 298.15 K, machine-learned potential, ±2 kJ/mol)

C=CCOC(=O)CN

ion formed	atom	deprotonation enthalpy (kJ/mol)
C=CCOC(=O)[CH-]N	C	1547
C=CCOC(=O)C[NH-]	N	1615

OCC1CCCC(F)N1

ion formed	atom	deprotonation enthalpy (kJ/mol)
[O-]CC1CCCC(F)N1	O	1554